A relaxed molecule, computed positions (Å). Atoms in the order of the SMILES, hydrogens last

O=C1N[C@H]([C@H]2CO2)[C@@H]1[SiH3]

{"atoms": ["O", "C", "N", "C", "C", "C", "O", "C", "Si", "H", "H", "H", "H", "H", "H", "H", "H", "H"],
 "positions": [[-2.311, 1.454, -1.258], [-1.578, 0.993, -0.426], [-0.663, 1.55, 0.426], [-0.293, 0.302, 1.078], [1.165, -0.04, 0.995], [2.029, 0.5, -0.051], [2.057, 1.039, 1.278], [-1.269, -0.422, 0.099], [-0.611, -1.613, -1.195], [-0.409, 2.505, 0.614], [-0.62, 0.252, 2.118], [1.445, -0.981, 1.458], [1.606, 1.159, -0.797], [2.917, -0.049, -0.336], [-2.134, -0.858, 0.6], [-1.746, -2.123, -1.983], [0.072, -2.742, -0.532], [0.345, -0.928, -2.085]]}